## Bond dissociation enthalpy by substituent, computed (isolated molecules, 298.15 K, ±2 kJ/mol)

| substituent | molecule | product | bond dissociation enthalpy (kJ/mol) |
| --- | --- | --- | --- |
| methoxymethyl | COCc1ccc(OC(F)(F)F)cc1 | COCc1c[c]c(OC(F)(F)F)cc1 + [H] | 476 |
| 2-thienyl | FC(F)(F)Oc1ccc(-c2cccs2)cc1 | FC(F)(F)Oc1[c]cc(-c2cccs2)cc1 + [H] | 477 |
| H | trifluoromethoxybenzene (FC(F)(F)Oc1ccccc1) | FC(F)(F)Oc1[c]cccc1 + [H] | 477 |
| 4-pyridyl | FC(F)(F)Oc1ccc(-c2ccncc2)cc1 | FC(F)(F)Oc1[c]cc(-c2ccncc2)cc1 + [H] | 477 |
| ethynyl | C#Cc1ccc(OC(F)(F)F)cc1 | C#Cc1c[c]c(OC(F)(F)F)cc1 + [H] | 478 |
| phenoxy | FC(F)(F)Oc1ccc(Oc2ccccc2)cc1 | FC(F)(F)Oc1[c]cc(Oc2ccccc2)cc1 + [H] | 480 |
| 2-hydroxyethyl | OCCc1ccc(OC(F)(F)F)cc1 | OCCc1c[c]c(OC(F)(F)F)cc1 + [H] | 482 |

| substituent | molecule | product | bond dissociation enthalpy (kJ/mol) |
| --- | --- | --- | --- |
| dimethylamino | CN(C)CNC(=O)CO | CN(C)CN[C]=O + [CH2]O | 358 |
| methoxy | COCNC(=O)CO | COCN[C]=O + [CH2]O | 359 |
| amino | NCNC(=O)CO | NCN[C]=O + [CH2]O | 359 |
| vinyl | C=CCNC(=O)CO | C=CCN[C]=O + [CH2]O | 359 |
| ethyl | CCCNC(=O)CO | CCCN[C]=O + [CH2]O | 360 |
| cyclopropyl | O=C(CO)NCC1CC1 | O=[C]NCC1CC1 + [CH2]O | 360 |
| methyl | CCNC(=O)CO | CCN[C]=O + [CH2]O | 360 |
| H | CNC(=O)CO | CN[C]=O + [CH2]O | 360 |
| isopropyl | CC(C)CNC(=O)CO | CC(C)CN[C]=O + [CH2]O | 360 |
| ethynyl | C#CCNC(=O)CO | C#CCN[C]=O + [CH2]O | 360 |
| 4-pyridyl | O=C(CO)NCc1ccncc1 | O=[C]NCc1ccncc1 + [CH2]O | 361 |
| hydroxymethyl | O=C(CO)NCCO | O=[C]NCCO + [CH2]O | 362 |
| acetoxy | CC(=O)OCNC(=O)CO | CC(=O)OCN[C]=O + [CH2]O | 362 |
| carbamoyl | NC(=O)CNC(=O)CO | NC(=O)CN[C]=O + [CH2]O | 363 |
| mercapto | O=C(CO)NCS | O=[C]NCS + [CH2]O | 363 |
| methoxycarbonyl | COC(=O)CNC(=O)CO | COC(=O)CN[C]=O + [CH2]O | 363 |
| formyl | O=CCNC(=O)CO | O=[C]NCC=O + [CH2]O | 363 |
| acetamido | CC(=O)NCNC(=O)CO | CC(=O)NCN[C]=O + [CH2]O | 363 |
| hydroxy | O=C(CO)NCO | O=[C]NCO + [CH2]O | 364 |
| bromo | O=C(CO)NCBr | O=[C]NCBr + [CH2]O | 364 |

| substituent | molecule | product | bond dissociation enthalpy (kJ/mol) |
| --- | --- | --- | --- |
| methoxycarbonyl | COC(=O)CC(=O)CC(O)c1ccccc1 | COC(=O)CC(=O)C[C](O)c1ccccc1 + [H] | 337 |
| acetyl | CC(=O)CC(=O)CC(O)c1ccccc1 | CC(=O)CC(=O)C[C](O)c1ccccc1 + [H] | 343 |
| propynyl | CC#CCC(=O)CC(O)c1ccccc1 | CC#CCC(=O)C[C](O)c1ccccc1 + [H] | 343 |
| isopropenyl | C=C(C)CC(=O)CC(O)c1ccccc1 | C=C(C)CC(=O)C[C](O)c1ccccc1 + [H] | 346 |
| amino | NCC(=O)CC(O)c1ccccc1 | NCC(=O)C[C](O)c1ccccc1 + [H] | 348 |
| isopropyl | CC(C)CC(=O)CC(O)c1ccccc1 | CC(C)CC(=O)C[C](O)c1ccccc1 + [H] | 348 |
| H | CC(=O)CC(O)c1ccccc1 | CC(=O)C[C](O)c1ccccc1 + [H] | 348 |
| carboxymethyl | O=C(O)CCC(=O)CC(O)c1ccccc1 | O=C(O)CCC(=O)C[C](O)c1ccccc1 + [H] | 350 |